# Bond strengths, calculated (isolated molecules, 298.15 K, ±0.02 eV)

## CCN1CCC(CN)CC1

bond,radicals formed,bond dissociation enthalpy (eV)
C-N,[CH2]C + NCC1CC[N]CC1,3.482
C-C,[CH3] + [CH2]N1CCC(CN)CC1,3.525
C-C,CCN1CC[CH]CC1 + [CH2]N,3.547
C-N,[CH2]C1CCN(CC)CC1 + [NH2],3.710
C-H,CCN1[CH]CC(CN)CC1 + [H],3.992
C-H,C[CH]N1CCC(CN)CC1 + [H],3.994
C-H,CCN1CCC([CH]N)CC1 + [H],4.005
C-H,CCN1CC[C](CN)CC1 + [H],4.251
N-H,CCN1CCC(C[NH])CC1 + [H],4.343
C-H,CCN1C[CH]C(CN)CC1 + [H],4.352
C-H,[CH2]CN1CCC(CN)CC1 + [H],4.374

## CSC1CCOCC1

bond,radicals formed,bond dissociation enthalpy (eV)
C-S,C[S] + [CH]1CCOCC1,3.145
C-S,[CH3] + [S]C1CCOCC1,3.197
C-H,CS[C]1CCOCC1 + [H],4.011
C-H,[CH2]SC1CCOCC1 + [H],4.085
C-H,CSC1C[CH]OCC1 + [H],4.226
C-H,CSC1[CH]COCC1 + [H],4.368